Enthalpies of homolysis, calculated (gas phase, 298.15 K, some bonds left out, ±0.02 eV)

**CC(C)CC(=O)CC(=O)O**

| bond | radicals formed | enthalpy of homolysis (eV) |
| --- | --- | --- |
| C-C | [CH3] + C[CH]CC(=O)CC(=O)O | 3.840 |
| C-C | C[CH]C + [CH2]C(=O)CC(=O)O | 3.603 |
| C-C | [CH2]C(C)C + O=[C]CC(=O)O | 3.731 |
| C-C | CC(C)C[C]=O + [CH2]C(=O)O | 3.404 |
| C-C | [CH2]C(=O)CC(C)C + O=[C]O | 3.720 |
| C-O | CC(C)CC(=O)C[C]=O + [OH] | 4.739 |
| C-H | [CH2]C(C)CC(=O)CC(=O)O + [H] | 4.427 |
| C-H | C[C](C)CC(=O)CC(=O)O + [H] | 4.189 |
| C-H | CC(C)[CH]C(=O)CC(=O)O + [H] | 4.001 |
| C-H | CC(C)CC(=O)[CH]C(=O)O + [H] | 3.965 |
| O-H | CC(C)CC(=O)CC([O])=O + [H] | 4.810 |

**CC(C)CC(=O)CCO**

| bond | radicals formed | enthalpy of homolysis (eV) |
| --- | --- | --- |
| C-C | [CH3] + C[CH]CC(=O)CCO | 3.829 |
| C-C | C[CH]C + [CH2]C(=O)CCO | 3.576 |
| C-C | [CH2]C(C)C + O=[C]CCO | 3.701 |
| C-C | CC(C)C[C]=O + [CH2]CO | 3.736 |
| C-C | [CH2]C(=O)CC(C)C + [CH2]O | 3.616 |
| C-O | [CH2]CC(=O)CC(C)C + [OH] | 4.196 |
| C-H | [CH2]C(C)CC(=O)CCO + [H] | 4.409 |
| C-H | C[C](C)CC(=O)CCO + [H] | 4.208 |
| C-H | CC(C)[CH]C(=O)CCO + [H] | 3.986 |
| C-H | CC(C)CC(=O)[CH]CO + [H] | 4.075 |
| C-H | CC(C)CC(=O)C[CH]O + [H] | 4.092 |

**CC(C)CC(=O)CF**

| bond | radicals formed | enthalpy of homolysis (eV) |
| --- | --- | --- |
| C-C | [CH3] + C[CH]CC(=O)CF | 3.838 |
| C-C | C[CH]C + [CH2]C(=O)CF | 3.545 |
| C-C | [CH2]C(C)C + O=[C]CF | 3.724 |
| C-C | CC(C)C[C]=O + [CH2]F | 3.605 |
| C-F | [CH2]C(=O)CC(C)C + [F] | 4.534 |
| C-H | [CH2]C(C)CC(=O)CF + [H] | 4.417 |
| C-H | C[C](C)CC(=O)CF + [H] | 4.203 |
| C-H | CC(C)[CH]C(=O)CF + [H] | 3.957 |
| C-H | CC(C)CC(=O)[CH]F + [H] | 3.947 |